Reaction enthalpies from bond strengths (computed, gas phase, 298.15 K, bond dissociation enthalpies in kcal/mol, ±0.5 kcal/mol):

[N-]=[N+]=CC(=O)CC=O + BrBr → [N-]=[N+]=CBr + O=CCC(=O)Br
Broken: C-C in [N-]=[N+]=CC(=O)CC=O 89.9, Br-Br in BrBr 46.0
Formed: C-Br in [N-]=[N+]=CBr 60.0, C-Br in O=CCC(=O)Br 68.2
ΔH = 135.9 - 128.2 = 7.7 kcal/mol

[N-]=[N+]=CC(=O)CCO + BrBr → O=C(Br)CCO + [N-]=[N+]=CBr
Broken: C-C in [N-]=[N+]=CC(=O)CCO 89.3, Br-Br in BrBr 46.0
Formed: C-Br in O=C(Br)CCO 69.6, C-Br in [N-]=[N+]=CBr 60.0
ΔH = 135.3 - 129.6 = 5.7 kcal/mol

[N-]=[N+]=CC(=O)CO + [H][H] → O=CCO + C=[N+]=[N-]
Broken: C-C in [N-]=[N+]=CC(=O)CO 90.2, H-H in [H][H] 104.1
Formed: C-H in O=CCO 91.5, C-H in C=[N+]=[N-] 98.3
ΔH = 194.3 - 189.8 = 4.5 kcal/mol